Heats of reaction, computed (gas phase, 298.15 K, ±0.6 kcal/mol)

{"reaction": "C=C(C)c1cnc[nH]1 + bromine (BrBr) → CC(Br)(CBr)c1cnc[nH]1", "type": "addition of bromine to the C=C bond", "reaction_enthalpy_kcal_per_mol": -24.0}
{"reaction": "C=C(C)c1cnc[nH]1 + hydrogen chloride (Cl) → CC(C)(Cl)c1cnc[nH]1", "type": "addition of hydrogen chloride to the C=C bond", "reaction_enthalpy_kcal_per_mol": -12.5}
{"reaction": "C=C(C)c1cnc[nH]1 + water (O) → CC(C)(O)c1cnc[nH]1", "type": "addition of water to the C=C bond", "reaction_enthalpy_kcal_per_mol": -10.3}
{"reaction": "C=C(C)c1cnc[nH]1 + methane (C) → C=Cc1cnc[nH]1 + ethane (CC)", "type": "exchange of groups with methane", "reaction_enthalpy_kcal_per_mol": 6.0}